# Computed conformers (gas phase, atoms numbered as in the SMILES, hydrogens last, ±0.1 kcal/mol)

## NNc1nc2c(c(B(O)O)n1)SCC(F)(F)C2

| conformer | shape | energy above the lowest (kcal/mol) |
| --- | --- | --- |
| 1 | H18-N1-N2-C3 78°; N1-N2-C3-N4 -14°; C6-C7-B8-O9 5°; C7-B8-O9-H21 178°; C7-B8-O10-H22 -1°; hydrogen bond O10-H···N11 2.17 Å | 0.00 |
| 2 | H18-N1-N2-C3 -36°; N1-N2-C3-N4 -15°; C6-C7-B8-O9 176°; C7-B8-O9-H21 1°; C7-B8-O10-H22 -178°; hydrogen bond O9-H···N11 2.16 Å | 0.06 |
| 3 | H18-N1-N2-C3 37°; N1-N2-C3-N4 -165°; C6-C7-B8-O9 -175°; C7-B8-O9-H21 -1°; C7-B8-O10-H22 179°; hydrogen bond O9-H···N11 2.16 Å | 0.09 |
| 4 | H18-N1-N2-C3 78°; N1-N2-C3-N4 -14°; C6-C7-B8-O9 10°; C7-B8-O9-H21 0°; C7-B8-O10-H22 -2°; hydrogen bond O10-H···N11 2.15 Å | 0.38 |
| 5 | H18-N1-N2-C3 38°; N1-N2-C3-N4 -166°; C6-C7-B8-O9 9°; C7-B8-O9-H21 0°; C7-B8-O10-H22 -1°; hydrogen bond O10-H···N11 2.13 Å | 0.47 |

## NNc1nc2c(o1)CC[C@@H](CNc1nnsn1)[C@@H]2OCCO

| conformer | shape | energy above the lowest (kcal/mol) |
| --- | --- | --- |
| 1 | H23-N1-N2-C3 84°; N1-N2-C3-N4 -16°; C9-C10-C11-N12 60°; C10-C11-N12-C13 -102°; C11-N12-C13-N14 -170°; hydrogen bond O22-H···N4 1.86 Å | 0.00 |
| 2 | H23-N1-N2-C3 31°; N1-N2-C3-N4 15°; C9-C10-C11-N12 -67°; C10-C11-N12-C13 106°; C11-N12-C13-N14 -8°; hydrogen bond O22-H···N4 1.93 Å | 0.77 |
| 3 | H23-N1-N2-C3 35°; N1-N2-C3-N4 -156°; C9-C10-C11-N12 -168°; C10-C11-N12-C13 -170°; C11-N12-C13-N14 167°; hydrogen bond N12-H···O19 2.06 Å; hydrogen bond O22-H···N4 1.88 Å | 1.27 |
| 4 | H23-N1-N2-C3 82°; N1-N2-C3-N4 -20°; C9-C10-C11-N12 65°; C10-C11-N12-C13 -101°; C11-N12-C13-N14 -172°; hydrogen bond O22-H···N4 1.98 Å | 2.56 |
| 5 | H23-N1-N2-C3 86°; N1-N2-C3-N4 -16°; C9-C10-C11-N12 -60°; C10-C11-N12-C13 -81°; C11-N12-C13-N14 -170°; hydrogen bond O22-H···O19 2.29 Å | 3.63 |

## NNc1nc2nsnc2cc1CSc1ncc2c(n1)CCCC2

| conformer | shape | energy above the lowest (kcal/mol) |
| --- | --- | --- |
| 1 | H24-N1-N2-C3 -21°; N1-N2-C3-N4 -9°; C10-C11-C12-S13 113°; C11-C12-S13-C14 -71°; C12-S13-C14-N15 -14° | 0.00 |
| 2 | H24-N1-N2-C3 -23°; N1-N2-C3-N4 -10°; C10-C11-C12-S13 106°; C11-C12-S13-C14 170°; C12-S13-C14-N15 0° | 0.97 |
| 3 | H24-N1-N2-C3 -90°; N1-N2-C3-N4 10°; C10-C11-C12-S13 -106°; C11-C12-S13-C14 -173°; C12-S13-C14-N15 180° | 0.99 |
| 4 | H24-N1-N2-C3 -87°; N1-N2-C3-N4 11°; C10-C11-C12-S13 13°; C11-C12-S13-C14 72°; C12-S13-C14-N15 -178° | 1.62 |
| 5 | H24-N1-N2-C3 -12°; N1-N2-C3-N4 -12°; C10-C11-C12-S13 71°; C11-C12-S13-C14 86°; C12-S13-C14-N15 4°; hydrogen bond N2-H···N15 1.92 Å | 2.26 |

## NNc1nc[nH]c1NC(=O)[C@@](N)(c1[nH]nnc1Cl)S(N)(=O)=O

| conformer | shape | energy above the lowest (kcal/mol) |
| --- | --- | --- |
| 1 | H23-N1-N2-C3 -85°; N1-N2-C3-N4 152°; N6-C7-N8-C9 -2°; C7-N8-C9-O10 5°; N8-C9-C11-N12 -20°; hydrogen bond N6-H···O10 2.11 Å; hydrogen bond N14-H···O22 2.09 Å; hydrogen bond N20-H···O10 2.12 Å | 0.00 |
| 2 | H23-N1-N2-C3 89°; N1-N2-C3-N4 -153°; N6-C7-N8-C9 0°; C7-N8-C9-O10 -4°; N8-C9-C11-N12 170°; hydrogen bond N6-H···O10 2.11 Å; hydrogen bond N8-H···O21 2.19 Å; hydrogen bond N12-H···O10 2.03 Å; hydrogen bond N14-H···O22 2.12 Å | 1.20 |
| 3 | H23-N1-N2-C3 85°; N1-N2-C3-N4 -155°; N6-C7-N8-C9 3°; C7-N8-C9-O10 0°; N8-C9-C11-N12 1°; hydrogen bond N6-H···O10 2.10 Å; hydrogen bond N14-H···O21 2.13 Å; hydrogen bond N20-H···O10 2.10 Å | 2.09 |
| 4 | H23-N1-N2-C3 90°; N1-N2-C3-N4 -155°; N6-C7-N8-C9 0°; C7-N8-C9-O10 -4°; N8-C9-C11-N12 149°; hydrogen bond N6-H···O10 2.08 Å; hydrogen bond N8-H···O22 2.06 Å | 2.81 |
| 5 | H23-N1-N2-C3 -33°; N1-N2-C3-N4 51°; N6-C7-N8-C9 4°; C7-N8-C9-O10 -3°; N8-C9-C11-N12 12°; hydrogen bond N6-H···O10 2.12 Å; hydrogen bond N12-H···O22 2.28 Å; hydrogen bond N14-H···O10 2.10 Å | 2.91 |